Conformers of NC(=O)CCOc1cnno1, calculated (gas phase, atoms numbered as in the SMILES, hydrogens last, ±0.4 kJ/mol)

conformer: shape, ΔE (kJ/mol)
1: H12-N1-C2-O3 168°; N1-C2-C4-C5 141°; C2-C4-C5-O6 -71°; C4-C5-O6-C7 173°; C5-O6-C7-C8 0°, 0.0
2: H12-N1-C2-O3 -180°; N1-C2-C4-C5 180°; C2-C4-C5-O6 180°; C4-C5-O6-C7 180°; C5-O6-C7-C8 0°, 0.7
3: H12-N1-C2-O3 5°; N1-C2-C4-C5 144°; C2-C4-C5-O6 -70°; C4-C5-O6-C7 174°; C5-O6-C7-C8 -175°, 1.3
4: H12-N1-C2-O3 -1°; N1-C2-C4-C5 -159°; C2-C4-C5-O6 -173°; C4-C5-O6-C7 -76°; C5-O6-C7-C8 177°, 2.1
5: H12-N1-C2-O3 -8°; N1-C2-C4-C5 -74°; C2-C4-C5-O6 73°; C4-C5-O6-C7 -177°; C5-O6-C7-C8 1°, 2.6